# Vibrations (calculated, gas phase, harmonic)

## OC[C@@H]1CC[C@H](c2ccccc2)C1, C12H16O

Harmonic vibrations (cm^-1): 27, 45, 98, 123, 152, 237, 245, 268, 282, 320, 369, 412, 492, 533, 553, 627, 635, 662, 713, 766, 776, 831, 860, 875, 923, 933, 940, 954, 986, 988, 1002, 1004, 1018, 1041, 1052, 1068, 1096, 1133, 1138, 1161, 1172, 1200, 1214, 1225, 1238, 1248, 1276, 1286, 1303, 1332, 1337, 1347, 1349, 1353, 1390, 1402, 1449, 1488, 1489, 1492, 1508, 1524, 1534, 1631, 1654, 2998, 3018, 3040, 3042, 3055, 3055, 3061, 3098, 3107, 3113, 3168, 3170, 3184, 3192, 3205, 3865
Zero-point energy: 670.8 kJ/mol
Entropy at 298.15 K (vibrations below 60 cm^-1 counted as 60): 447.8 J/(mol K)
Rotational constants (GHz): 1.883, 0.429, 0.390

## C=C[C@@H](CC(=O)O)N/C=C/CC, C9H15NO2

Harmonic vibrations (cm^-1): 31, 45, 60, 85, 91, 122, 130, 174, 231, 244, 291, 320, 329, 382, 412, 445, 521, 561, 600, 652, 673, 689, 772, 783, 808, 836, 894, 917, 942, 948, 962, 1025, 1033, 1056, 1092, 1098, 1157, 1163, 1176, 1229, 1262, 1284, 1308, 1310, 1323, 1338, 1343, 1353, 1389, 1411, 1427, 1456, 1463, 1490, 1504, 1512, 1525, 1690, 1724, 1806, 3018, 3033, 3051, 3061, 3061, 3108, 3113, 3116, 3138, 3158, 3163, 3165, 3232, 3580, 3766
Zero-point energy: 608.1 kJ/mol
Entropy at 298.15 K (vibrations below 60 cm^-1 counted as 60): 490.6 J/(mol K)
Rotational constants (GHz): 2.011, 0.399, 0.365

## O=[N+]([O-])c1ccc(CSc2cccc3ccnnc23)cc1, C15H11N3O2S

Harmonic vibrations (cm^-1): 13, 21, 38, 65, 69, 104, 124, 173, 178, 214, 239, 263, 318, 355, 382, 391, 410, 420, 443, 472, 501, 529, 534, 547, 561, 635, 642, 668, 691, 698, 724, 774, 775, 816, 819, 825, 853, 864, 865, 871, 873, 914, 930, 988, 991, 998, 999, 1018, 1035, 1048, 1076, 1118, 1126, 1133, 1172, 1180, 1196, 1197, 1229, 1244, 1272, 1287, 1314, 1333, 1348, 1386, 1410, 1438, 1442, 1452, 1476, 1524, 1533, 1578, 1583, 1624, 1648, 1649, 1654, 3066, 3148, 3185, 3188, 3189, 3192, 3195, 3208, 3213, 3233, 3234
Zero-point energy: 618.2 kJ/mol
Entropy at 298.15 K (vibrations below 60 cm^-1 counted as 60): 552.0 J/(mol K)
Rotational constants (GHz): 0.417, 0.216, 0.194

## C[Si](C)(C)/C(O)=C/C(=O)CC(N)=O, C8H15NO3Si

Harmonic vibrations (cm^-1): 20, 25, 51, 80, 89, 112, 147, 163, 172, 174, 182, 184, 209, 229, 256, 328, 356, 372, 404, 450, 526, 559, 565, 616, 640, 684, 690, 708, 714, 726, 773, 778, 813, 849, 870, 872, 889, 899, 920, 952, 977, 1116, 1160, 1165, 1213, 1290, 1291, 1298, 1323, 1370, 1374, 1436, 1456, 1461, 1462, 1466, 1468, 1470, 1479, 1603, 1632, 1649, 1772, 3030, 3032, 3032, 3058, 3112, 3115, 3116, 3118, 3123, 3124, 3155, 3219, 3282, 3560, 3710
Zero-point energy: 590.7 kJ/mol
Entropy at 298.15 K (vibrations below 60 cm^-1 counted as 60): 544.0 J/(mol K)
Rotational constants (GHz): 1.451, 0.289, 0.269

## C#CC/N=C\CC(=O)O, C6H7NO2

Harmonic vibrations (cm^-1): 24, 27, 64, 163, 166, 259, 316, 397, 443, 488, 540, 614, 645, 655, 667, 670, 811, 921, 938, 994, 1014, 1020, 1096, 1161, 1226, 1251, 1295, 1355, 1378, 1427, 1439, 1503, 1709, 1824, 2174, 3021, 3051, 3088, 3106, 3152, 3462, 3770
Zero-point energy: 318.9 kJ/mol
Entropy at 298.15 K (vibrations below 60 cm^-1 counted as 60): 406.2 J/(mol K)
Rotational constants (GHz): 3.067, 0.862, 0.732

## CN(C)[C@@H]1CCCC[C@H]1CO, C9H19NO

Harmonic vibrations (cm^-1): 60, 99, 104, 161, 164, 233, 247, 250, 255, 280, 317, 344, 370, 415, 442, 448, 516, 549, 574, 797, 834, 846, 887, 899, 947, 963, 1000, 1048, 1066, 1071, 1075, 1092, 1113, 1116, 1124, 1139, 1160, 1189, 1217, 1236, 1248, 1262, 1289, 1303, 1315, 1326, 1342, 1363, 1376, 1382, 1388, 1396, 1414, 1444, 1451, 1472, 1489, 1490, 1493, 1497, 1504, 1509, 1514, 1525, 1528, 2953, 2959, 2990, 2992, 3003, 3016, 3020, 3024, 3028, 3067, 3072, 3073, 3076, 3081, 3084, 3104, 3115, 3123, 3861
Zero-point energy: 727.4 kJ/mol
Entropy at 298.15 K (vibrations below 60 cm^-1 counted as 60): 446.2 J/(mol K)
Rotational constants (GHz): 1.195, 0.976, 0.618